Electron affinities of radicals, computed (gas phase, 298.15 K, ±2 kJ/mol)

radical: anion | electron affinity (kJ/mol)
[O]CC(CCl)C1CCC1: [O-]CC(CCl)C1CCC1 | 213.7
[O]CC(CB(O)O)c1ccco1: [O-]CC(CB(O)O)c1ccco1 | 213.8
[O]CC(CCc1ccccc1)C1CO1: [O-]CC(CCc1ccccc1)C1CO1 | 224.1
[O]CC(CCCl)C1CO1: [O-]CC(CCCl)C1CO1 | 227.5
[O]CC(COC(F)(F)F)C1CO1: [O-]CC(COC(F)(F)F)C1CO1 | 241.0
[O]CC(CO)C1CC1: [O-]CC(CO)C1CC1 | 249.4
[O]CC(CS)c1ccc(C(F)(F)F)cc1: [O-]CC(CS)c1ccc(C(F)(F)F)cc1 | 252.3
OCC(C[S])c1cccs1: OCC(C[S-])c1cccs1 | 255.4
[O]CC(CBr)OC(F)(F)F: [O-]CC(CBr)OC(F)(F)F | 264.9
[O]CC(CO)CCCl: [O-]CC(CO)CCCl | 270.5
[O]CC(CC(F)(F)F)OC(F)(F)F: [O-]CC(CC(F)(F)F)OC(F)(F)F | 271.0
OCC(C[S])c1ccc(C(F)(F)F)cc1: OCC(C[S-])c1ccc(C(F)(F)F)cc1 | 272.8
[O]B(O)CC(CO)c1ccco1: [O-]B(O)CC(CO)c1ccco1 | 349.0
[O]B(O)C(CO)CO: [O-]B(O)C(CO)CO | 365.7